A distorted molecule: calculated positions (Å) and forces (eV/Å, ±0.009); atoms in the order of the SMILES, hydrogens last

CC#C/C=C(/C(=O)OC)C1CC1

Energy above the relaxed shape: 0.48 eV

{"atoms": ["C", "C", "C", "C", "C", "C", "O", "O", "C", "C", "C", "C", "H", "H", "H", "H", "H", "H", "H", "H", "H", "H", "H", "H"],
 "positions": [[3.88, 2.34, 1.52], [2.74, 1.93, 0.74], [1.8, 1.61, 0.09], [0.6, 1.27, -0.71], [-0.17, 0.28, -0.41], [-1.31, 0.14, -1.4], [-1.48, 0.87, -2.36], [-2.11, -0.91, -1.21], [-3.17, -1.09, -2.14], [-0.01, -0.62, 0.71], [-0.22, -2.15, 0.68], [-1.1, -1.29, 1.53], [4.02, 1.66, 2.44], [3.78, 3.32, 1.94], [4.79, 2.27, 0.98], [0.41, 1.9, -1.56], [-3.8, -0.25, -2.04], [-2.76, -1.23, -3.11], [-3.7, -2.02, -1.79], [0.87, -0.35, 1.3], [0.55, -2.75, 1.2], [-0.66, -2.59, -0.21], [-2.13, -1.14, 1.19], [-0.94, -1.26, 2.6]],
 "forces": [[-0.22, -1.26, 2.49], [1.38, 0.55, 0.88], [-2.99, -0.83, -1.97], [4.0, 2.99, 0.64], [-3.37, -2.28, -0.78], [-0.33, -0.01, -0.93], [0.27, 0.1, 0.45], [0.71, -0.55, 1.15], [0.05, -1.5, 1.16], [0.78, -1.07, 0.99], [0.38, 0.14, 0.26], [-0.71, 0.58, -0.26], [-0.27, 0.82, -1.39], [-0.09, 0.4, -0.15], [0.91, 0.05, -0.7], [-0.13, -0.12, 0.0], [-0.96, 0.91, -0.43], [0.04, 0.09, -0.8], [0.52, 0.9, -0.36], [-0.26, -0.02, -0.09], [-0.42, 0.35, -0.47], [0.11, 0.09, 0.19], [0.67, -0.17, 0.26], [-0.06, -0.15, -0.15]]}